**Conformers (calculated, gas phase, atoms numbered as in the SMILES, hydrogens last, ±0.1 kcal/mol)**

N/C=C/C=C/c1ccccc1

conformer,shape,relative energy (kcal/mol)
1,H12-N1-C2-C3 19°; C2-C3-C4-C5 180°; C4-C5-C6-C7 176°,0.00
2,H12-N1-C2-C3 147°; C2-C3-C4-C5 -31°; C4-C5-C6-C7 165°,2.97

N/C=C/C=C\c1ccccc1

conformer,shape,relative energy (kcal/mol)
1,H12-N1-C2-C3 151°; C2-C3-C4-C5 -178°; C4-C5-C6-C7 -142°,0.00
2,H12-N1-C2-C3 151°; C2-C3-C4-C5 -35°; C4-C5-C6-C7 140°,3.91
3,H12-N1-C2-C3 21°; C2-C3-C4-C5 36°; C4-C5-C6-C7 45°,4.12
4,H12-N1-C2-C3 153°; C2-C3-C4-C5 5°; C4-C5-C6-C7 -95°,4.99

N/C=C\C=C/c1ccccc1

conformer,shape,relative energy (kcal/mol)
1,H12-N1-C2-C3 25°; C2-C3-C4-C5 -171°; C4-C5-C6-C7 35°,0.00
2,H12-N1-C2-C3 -154°; C2-C3-C4-C5 -41°; C4-C5-C6-C7 163°,0.87
3,H12-N1-C2-C3 22°; C2-C3-C4-C5 -42°; C4-C5-C6-C7 -25°,1.08

N/C=C\C=C/c1cccs1

conformer,shape,relative energy (kcal/mol)
1,H11-N1-C2-C3 24°; C2-C3-C4-C5 -170°; C4-C5-C6-C7 28°,0.00
2,H11-N1-C2-C3 -153°; C2-C3-C4-C5 -170°; C4-C5-C6-C7 29°,0.14
3,H11-N1-C2-C3 -153°; C2-C3-C4-C5 -43°; C4-C5-C6-C7 -15°,0.77

N/C=C\C=C\c1cccs1

conformer,shape,relative energy (kcal/mol)
1,H11-N1-C2-C3 -22°; C2-C3-C4-C5 179°; C4-C5-C6-C7 -180°,0.00
2,H11-N1-C2-C3 23°; C2-C3-C4-C5 -178°; C4-C5-C6-C7 6°,1.24
3,H11-N1-C2-C3 -22°; C2-C3-C4-C5 -28°; C4-C5-C6-C7 173°,1.39
4,H11-N1-C2-C3 -22°; C2-C3-C4-C5 -28°; C4-C5-C6-C7 -16°,2.42

NC/C=C/C=C\Br

conformer,shape,relative energy (kcal/mol)
1,H8-N1-C2-C3 -59°; N1-C2-C3-C4 0°; C3-C4-C5-C6 -180°,0.00
2,H8-N1-C2-C3 -175°; N1-C2-C3-C4 -124°; C3-C4-C5-C6 -180°,0.11
3,H8-N1-C2-C3 54°; N1-C2-C3-C4 -116°; C3-C4-C5-C6 -180°,0.29
4,H8-N1-C2-C3 175°; N1-C2-C3-C4 -4°; C3-C4-C5-C6 -179°,0.41
5,H8-N1-C2-C3 -180°; N1-C2-C3-C4 -124°; C3-C4-C5-C6 180°,1.83